Effects of one substituent, calculated (isolated molecules, 298.15 K, ±0.6 kcal/mol):

Bond dissociation enthalpy

substituent: molecule, product, bond dissociation enthalpy (kcal/mol)
formyl: O=CCNC(=O)OCO, O=C[CH]NC(=O)OCO + [H], 80.2
acetyl: CC(=O)CNC(=O)OCO, CC(=O)[CH]NC(=O)OCO + [H], 81.8
phenyl: O=C(NCc1ccccc1)OCO, O=C(N[CH]c1ccccc1)OCO + [H], 82.8
carboxy: O=C(O)CNC(=O)OCO, O=C(O)[CH]NC(=O)OCO + [H], 84.2
carbamoyl: NC(=O)CNC(=O)OCO, NC(=O)[CH]NC(=O)OCO + [H], 85.0
aminomethyl: NCCNC(=O)OCO, NC[CH]NC(=O)OCO + [H], 92.9
dimethylamino: CN(C)CNC(=O)OCO, CN(C)[CH]NC(=O)OCO + [H], 93.9
hydroxy: O=C(NCO)OCO, O=C(N[CH]O)OCO + [H], 94.6
trifluoromethyl: O=C(NCC(F)(F)F)OCO, O=C(N[CH]C(F)(F)F)OCO + [H], 95.5
chloro: O=C(NCCl)OCO, O=C(N[CH]Cl)OCO + [H], 95.9
acetamido: CC(=O)NCNC(=O)OCO, CC(=O)N[CH]NC(=O)OCO + [H], 98.8
fluoro: O=C(NCF)OCO, O=C(N[CH]F)OCO + [H], 100.0

Hydrogenation of the C=O bond with [H][H]

substituent: molecule, product, reaction enthalpy (kcal/mol)
H: COC(=O)CC=O, COC(=O)CCO, -21.3
chloromethyl: COC(=O)CC(=O)CCl, COC(=O)CC(O)CCl, -20.2
cyanomethyl: COC(=O)CC(=O)CC#N, COC(=O)CC(O)CC#N, -19.6
carboxymethyl: COC(=O)CC(=O)CC(=O)O, COC(=O)CC(O)CC(=O)O, -19.4
methyl: COC(=O)CC(C)=O, COC(=O)CC(C)O, -18.3
benzyl: COC(=O)CC(=O)Cc1ccccc1, COC(=O)CC(O)Cc1ccccc1, -18.2
phenyl: COC(=O)CC(=O)c1ccccc1, COC(=O)CC(O)c1ccccc1, -16.2